**Calculated isomers (isolated molecules, 298.15 K)**

C5H7ClO4S (±2 kJ/mol):

isomer	relative enthalpy (kJ/mol)
CS(=O)(=O)[C@@H]1C[C@@H](Cl)OC1=O	0.0
CS(=O)(=O)[C@@H]1C[C@@H](Cl)C(=O)O1	16.2
C[S@@](=O)CC(=O)OC(=O)CCl	48.2
CS(=O)(=O)/C(O)=C/C(=O)CCl	85.3

C7H9F2NO3 (±1 kJ/mol):

isomer	relative enthalpy (kJ/mol)
CC(=O)N[C@@H]1COC(=O)[C@H]1C(F)F	0.0
CC(=O)N[C@@H]1COC(=O)[C@@H]1C(F)F	3.6

C14H19F3N4O2S (±4 kJ/mol):

isomer	relative enthalpy (kJ/mol)
O=C(CCC[C@@H]1CS[C@@H]2CCNC[C@H]12)c1nc(OC(F)(F)F)n[nH]1	0.0
C=CN(C)/C=C(\c1cnc(C(C)(C)CC(F)(F)F)cn1)S(N)(=O)=O	81.9

C8H10O2 (±0.8 kJ/mol):

isomer	relative enthalpy (kJ/mol)
C#CC/C=C/CC(=O)OC	0.0
C#CC/C=C\CC(=O)OC	7.0

C8H11Cl (±1.7 kJ/mol):

isomer	relative enthalpy (kJ/mol)
C[C@H]1C=C[C@H](CCl)C=C1	0.0
C=CCC[C@@H](Cl)C#CC	137.6

C10H19NO (±0.9 kJ/mol):

isomer	relative enthalpy (kJ/mol)
C=C[C@H](CN)C[C@@H](C=C)COC	0.0
C=C[C@@H](CN)C[C@@H](C=C)COC	4.5

C11H18O3 (±1 kJ/mol):

isomer	relative enthalpy (kJ/mol)
COC(=O)[C@@H]1C[C@H](C(C)C)CCC1=O	0.0
COC(=O)[C@@H]1C[C@@H](C(C)C)CCC1=O	1.3

C18H32ClNO3S (±1.4 kJ/mol):

isomer	relative enthalpy (kJ/mol)
C[C@@H]1CCCO[C@H]1OC[C@@H]1CCC[C@H](C)O[C@@H]2NC[C@@H](Cl)CS[C@H]12	0.0
C[C@@H]1CCCO[C@H]1OC[C@H]1CCC[C@H](C)O[C@@H]2NC[C@@H](Cl)CS[C@H]12	9.9
C[C@@H]1CCCO[C@H]1OC[C@H]1CCC[C@H](C)O[C@@H]2NC[C@@H](Cl)CS[C@@H]12	10.7